# Enthalpies of isomers, computed (gas phase, 298.15 K, ±1.8 kJ/mol)

## C4H10N2O2S

isomer: relative enthalpy (kJ/mol)
- CS[C@@](N)(O)CC(N)=O: 0
- CSCNC(=O)[C@@H](N)O: 30
- CS[C@@H](NCN)C(=O)O: 58
- COCNC(=O)NCS: 59
- NCCOC(=O)[C@@H](N)S: 71
- CSCOC(=O)C(N)N: 74
- CS(=O)(=O)C/C=N/CN: 161

## C6H11NO3

- CC(=O)NC1(C)OCCO1: 0
- CN(C)[C@@H]1COC(=O)[C@H]1O: 50
- COC[C@@H]1C[N@@]1CC(=O)O: 138
- COC(=O)[C@@H]1C[N@@]1CCO: 138
- COC[C@@H]1N[C@H]1C(=O)OC: 150
- COC[C@@H]1CN1C(=O)OC: 153
- COC[N@@]1C[C@@H]1C(=O)OC: 176
- CC(=O)O[N@@]1C[C@@H]1CCO: 223
- O=[N+]([O-])[C@@H]1CCCC[C@H]1O: 225
- O=[N+]([O-])[C@@H]1CCC[C@@H]1CO: 256
- CO[C@@H]1CCC[C@H]1[N+](=O)[O-]: 297
- O=[N+]([O-])OC1CCCCC1: 343